## Reaction enthalpies from bond strengths, calculated (isolated molecules, 298.15 K, bond dissociation enthalpies in kJ/mol, machine-learned potential, ±2 kJ/mol)

CCCC(=O)NCC(C)C + F → CCCC(=O)NCF + CCC: ΔH 45.3 kJ/mol
  broken: C-C in CCCC(=O)NCC(C)C 344.0, F-H in F 570.3
  formed: C-F in CCCC(=O)NCF 457.2, C-H in CCC 411.8

O=C(O)c1c[nH]c(C(=O)O)n1 + CCl → CC(=O)O + O=C(O)c1c[nH]c(Cl)n1: ΔH 9.0 kJ/mol
  broken: C-C in O=C(O)c1c[nH]c(C(=O)O)n1 466.4, C-Cl in CCl 349.7
  formed: C-C in CC(=O)O 392.3, C-Cl in O=C(O)c1c[nH]c(Cl)n1 414.8